**Computed torsional profiles (isolated molecules, the rest relaxed at each angle, atoms numbered as in the SMILES, hydrogens last, ±0.1 kcal/mol)**

COCC1=NOCC1:

C1-O2-C3-C4 angle (degrees)	relative energy (kcal/mol)
-165	0.6
-150	1.4
-135	2.1
-120	2.2
-105	1.6
-90	0.6
-75	0.0
-60	0.2
-45	1.4
-30	3.4
-15	5.3
0	6.3
15	5.3
30	3.4
45	1.4
60	0.2
75	0.0
90	0.6
105	1.6
120	2.2
135	2.1
150	1.4
165	0.6
180	0.3

COCC(F)F:

C1-O2-C3-C4 angle (degrees)	relative energy (kcal/mol)
-165	0.2
-150	0.7
-135	1.1
-120	1.1
-105	0.6
-90	0.3
-75	0.5
-60	1.2
-45	2.6
-30	4.0
-15	5.4
0	6.2
15	5.4
30	4.0
45	2.6
60	1.2
75	0.5
90	0.3
105	0.6
120	1.1
135	1.1
150	0.7
165	0.2
180	0.0

O=C1N[C@@H](c2ccccc2)[C@@H]1[C@@H]1CO1:

N3-C4-C5-C6 angle (degrees)	relative energy (kcal/mol)
-165	0.0
-150	0.0
-135	0.2
-120	0.7
-105	1.5
-90	2.4
-75	2.9
-60	2.3
-45	1.4
-30	0.8
-15	0.4
0	0.1
15	0.0
30	0.0
45	0.2
60	0.8
75	1.7
90	2.5
105	2.9
120	2.5
135	1.6
150	0.8
165	0.4
180	0.1